**Bonds broken and formed (computed, gas phase, 298.15 K, bond dissociation enthalpies in kJ/mol, ±3 kJ/mol)**

O=C(CCc1ccccc1)OCCO + OO → O=C(O)CCc1ccccc1 + OCCOO
Broken: C-O in O=C(CCc1ccccc1)OCCO 426, O-O in OO 210
Formed: C-O in O=C(O)CCc1ccccc1 457, O-O in OCCOO 186
ΔH = 636 - 643 = -7 kJ/mol

O=C(CCc1ccccc1)OCS + Cl → O=C(CCCl)OCS + c1ccccc1
Broken: C-C in O=C(CCc1ccccc1)OCS 431, Cl-H in Cl 431
Formed: C-Cl in O=C(CCCl)OCS 352, C-H in c1ccccc1 471
ΔH = 862 - 823 = 39 kJ/mol

O=C(CCc1ccccc1)OCc1ccccc1 + Br → O=C(CCc1ccccc1)OCBr + c1ccccc1
Broken: C-C in O=C(CCc1ccccc1)OCc1ccccc1 433, Br-H in Br 365
Formed: C-Br in O=C(CCc1ccccc1)OCBr 286, C-H in c1ccccc1 471
ΔH = 798 - 757 = 41 kJ/mol

O=C(CCl)OCCO + N → NCOC(=O)CCl + CO
Broken: C-C in O=C(CCl)OCCO 366, N-H in N 449
Formed: C-N in NCOC(=O)CCl 381, C-H in CO 402
ΔH = 815 - 783 = 32 kJ/mol